**Heats of reaction (computed, gas phase, 298.15 K, machine-learned potential, ±0.9 kcal/mol)**

{"reaction": "NC(=O)C1OCCC1NC(=O)c1cc2c(o1)NCCC2 + O[N+](=O)[O-] ⇌ NC(=O)C1OCCC1NC(=O)c1oc2c(c1[N+](=O)[O-])CCCN2 + O", "reaction_enthalpy_kcal_per_mol": -23.1, "delta_g_kcal_per_mol": -21.1, "log10_k": 15.5}
{"reaction": "NC(=O)C1OCCC1S + O ⇌ N + O=C(O)C1OCCC1S", "reaction_enthalpy_kcal_per_mol": 4.4, "delta_g_kcal_per_mol": 4.7, "log10_k": -3.4}